Computed bond dissociation enthalpies (isolated molecules, 298.15 K, some bonds left out, ±3 kJ/mol):

**O=C(CC(=O)[N+](=O)[O-])c1ccc(F)cc1**

bond,radicals formed,bond dissociation enthalpy (kJ/mol)
C-C,O=[C]c1ccc(F)cc1 + [CH2]C(=O)[N+](=O)[O-],320.1
C-C,O=[C]CC(=O)[N+](=O)[O-] + Fc1cc[c]cc1,424.5
C-F,O=C(CC(=O)[N+](=O)[O-])c1cc[c]cc1 + [F] (fluorine atom),530.4
C-H,O=C([CH]C(=O)[N+](=O)[O-])c1ccc(F)cc1 + [H] (hydrogen atom),398.4
C-H,O=C(CC(=O)[N+](=O)[O-])c1[c]cc(F)cc1 + [H] (hydrogen atom),469.4
C-H,O=C(CC(=O)[N+](=O)[O-])c1c[c]c(F)cc1 + [H] (hydrogen atom),484.0
C-N,O=[C]CC(=O)c1ccc(F)cc1 + O=[N+][O-],214.8

**O=C(CC(=O)c1ccc(C(F)(F)F)cc1)B(O)O**

bond,radicals formed,bond dissociation enthalpy (kJ/mol)
C-C,O=[C]B(O)O + [CH2]C(=O)c1ccc(C(F)(F)F)cc1,307.5
C-C,[CH2]C(=O)B(O)O + O=[C]c1ccc(C(F)(F)F)cc1,317.8
C-C,O=[C]CC(=O)B(O)O + FC(F)(F)c1cc[c]cc1,410.6
C-C,O=C(CC(=O)c1cc[c]cc1)B(O)O + F[C](F)F,456.8
C-F,O=C(CC(=O)c1ccc([C](F)F)cc1)B(O)O + [F] (fluorine atom),485.5
C-B,O=[C]CC(=O)c1ccc(C(F)(F)F)cc1 + O[B]O,392.5
B-O,O=C([B]O)CC(=O)c1ccc(C(F)(F)F)cc1 + [OH] (hydroxyl radical),625.2
C-H,O=C([CH]C(=O)c1ccc(C(F)(F)F)cc1)B(O)O + [H] (hydrogen atom),389.9
C-H,O=C(CC(=O)c1[c]cc(C(F)(F)F)cc1)B(O)O + [H] (hydrogen atom),472.6
C-H,O=C(CC(=O)c1c[c]c(C(F)(F)F)cc1)B(O)O + [H] (hydrogen atom),479.2
O-H,[O]B(O)C(=O)CC(=O)c1ccc(C(F)(F)F)cc1 + [H] (hydrogen atom),467.8

**O=C(CC(=O)c1ccccc1)c1ccccc1**

bond,radicals formed,bond dissociation enthalpy (kJ/mol)
C-C,O=[C]c1ccccc1 + [CH2]C(=O)c1ccccc1,328.4
C-C,O=[C]CC(=O)c1ccccc1 + [c]1ccccc1 (phenyl radical),417.5
C-H,O=C([CH]C(=O)c1ccccc1)c1ccccc1 + [H] (hydrogen atom),398.2
C-H,O=C(CC(=O)c1ccccc1)c1[c]cccc1 + [H] (hydrogen atom),472.2
C-H,O=C(CC(=O)c1ccccc1)c1c[c]ccc1 + [H] (hydrogen atom),472.9
C-H,O=C(CC(=O)c1ccccc1)c1cc[c]cc1 + [H] (hydrogen atom),471.7